**Computed reaction enthalpies from bond strengths (isolated molecules, 298.15 K, bond dissociation enthalpies in kJ/mol, from a machine-learned potential, ±3 kJ/mol)**

C#Cc1cccc2cc(OC)[nH]c12 + methane (C) → C#Cc1cccc2cc(C)[nH]c12 + methanol (CO): ΔH -10 kJ/mol
  broken: C-O in C#Cc1cccc2cc(OC)[nH]c12 457, C-H in methane (C) 438
  formed: C-C in C#Cc1cccc2cc(C)[nH]c12 467, O-H in methanol (CO) 438

C=Cc1cc2cccc(C(C)(C)C)c2[nH]1 + chlorine (ClCl) → C=Cc1cc2cc(Cl)cc(C(C)(C)C)c2[nH]1 + hydrogen chloride (Cl): ΔH -125 kJ/mol
  broken: C-H in C=Cc1cc2cccc(C(C)(C)C)c2[nH]1 472, Cl-Cl in chlorine (ClCl) 242
  formed: C-Cl in C=Cc1cc2cc(Cl)cc(C(C)(C)C)c2[nH]1 408, H-Cl in hydrogen chloride (Cl) 431

C=Cc1cc2cccc(C=O)c2[nH]1 + hydrogen peroxide (OO) → formic acid (O=CO) + C=Cc1cc2cccc(O)c2[nH]1: ΔH -275 kJ/mol
  broken: C-C in C=Cc1cc2cccc(C=O)c2[nH]1 441, O-O in hydrogen peroxide (OO) 210
  formed: C-O in formic acid (O=CO) 457, C-O in C=Cc1cc2cccc(O)c2[nH]1 469